# Effects of one substituent, computed (isolated molecules, 298.15 K, ±2 kJ/mol)

## Bond dissociation enthalpy

substituent: molecule; product; bond dissociation enthalpy (kJ/mol)
- bromo: Brc1cccc(Br)n1; Brc1[c]ccc(Br)n1 + [H]; 482.0
- tert-butyl: CC(C)(C)c1cccc(Br)n1; CC(C)(C)c1[c]ccc(Br)n1 + [H]; 471.7
- acetamido: CC(=O)Nc1cccc(Br)n1; CC(=O)Nc1[c]ccc(Br)n1 + [H]; 480.8
- fluoro: Fc1cccc(Br)n1; Fc1[c]ccc(Br)n1 + [H]; 485.3
- carboxy: O=C(O)c1cccc(Br)n1; O=C(O)c1[c]ccc(Br)n1 + [H]; 488.2
- ethynyl: C#Cc1cccc(Br)n1; C#Cc1[c]ccc(Br)n1 + [H]; 480.3
- dimethylamino: CN(C)c1cccc(Br)n1; CN(C)c1[c]ccc(Br)n1 + [H]; 469.5
- H: 2-bromopyridine (Brc1ccccn1); Brc1cc[c]cn1 + [H]; 477.5
- ethyl: CCc1cccc(Br)n1; CCc1[c]ccc(Br)n1 + [H]; 475.6
- hydroxymethyl: OCc1cccc(Br)n1; OCc1[c]ccc(Br)n1 + [H]; 477.7
- amino: Nc1cccc(Br)n1; Nc1[c]ccc(Br)n1 + [H]; 476.5
- isopropyl: CC(C)c1cccc(Br)n1; CC(C)c1[c]ccc(Br)n1 + [H]; 475.8
- chloro: Clc1cccc(Br)n1; Clc1[c]ccc(Br)n1 + [H]; 482.8
- trifluoromethyl: FC(F)(F)c1cccc(Br)n1; FC(F)(F)c1[c]ccc(Br)n1 + [H]; 482.8
- acetoxy: CC(=O)Oc1cccc(Br)n1; CC(=O)Oc1[c]ccc(Br)n1 + [H]; 479.0
- phenyl: Brc1cccc(-c2ccccc2)n1; Brc1cc[c]c(-c2ccccc2)n1 + [H]; 470.8
- formyl: O=Cc1cccc(Br)n1; O=Cc1[c]ccc(Br)n1 + [H]; 485.4
- methylthio: CSc1cccc(Br)n1; CSc1[c]ccc(Br)n1 + [H]; 478.9
- cyclopropyl: Brc1cccc(C2CC2)n1; Brc1cc[c]c(C2CC2)n1 + [H]; 476.5
- acetyl: CC(=O)c1cccc(Br)n1; CC(=O)c1[c]ccc(Br)n1 + [H]; 485.0

## Proton affinity

substituent: molecule; product; proton affinity (kJ/mol)
- methylthio: CSC(=S)Cc1ccccc1; CSC(=[SH+])Cc1ccccc1; 885.9
- carbamoyl: NC(=O)C(=S)Cc1ccccc1; NC(=O)C(=[SH+])Cc1ccccc1; 836.0
- H: S=CCc1ccccc1; [SH+]=CCc1ccccc1; 834.3
- bromo: S=C(Br)Cc1ccccc1; [SH+]=C(Br)Cc1ccccc1; 816.2
- hydroxy: OC(=S)Cc1ccccc1; OC(=[SH+])Cc1ccccc1; 856.1
- trifluoromethoxy: FC(F)(F)OC(=S)Cc1ccccc1; FC(F)(F)OC(=[SH+])Cc1ccccc1; 825.6
- formyl: O=CC(=S)Cc1ccccc1; O=CC(=[SH+])Cc1ccccc1; 818.3
- amino: NC(=S)Cc1ccccc1; NC(=[SH+])Cc1ccccc1; 907.3
- methoxy: COC(=S)Cc1ccccc1; COC(=[SH+])Cc1ccccc1; 875.1